**Acidities, computed (isolated molecules, 298.15 K, machine-learned potential, ±0.02 eV)**

**CC(=O)c1ccn[nH]1**

| ion formed | atom | deprotonation enthalpy (eV) |
| --- | --- | --- |
| [CH2-]C(=O)c1ccn[nH]1 | C | 15.399 |

**N#CCC1C=C1CCO**

| ion formed | atom | deprotonation enthalpy (eV) |
| --- | --- | --- |
| N#CCC1C=C1CC[O-] | O | 15.692 |
| N#C[CH-]C1C=C1CCO | C | 15.802 |

**C=CS(=O)(=O)CCOC**

| ion formed | atom | deprotonation enthalpy (eV) |
| --- | --- | --- |
| C=CS(=O)(=O)[CH-]COC | C | 15.604 |